Calculated interaction energies (isolated molecules, molecules kept rigid in the shapes that they have in contact, zero with the same shapes far apart, from a machine-learned potential, ±0.4 kJ/mol)

CC#C/C=C/Cl and CS, C···S:

distance (Å),energy (kJ/mol)
3.40,-9.6
3.60,-16.1
3.80,-17.6
4.00,-16.6
4.20,-14.6
4.50,-11.2
4.80,-8.1
5.30,-4.6
5.80,-2.5
6.80,-0.8
7.80,-0.3
9.80,0.0

Cl and N#N, Cl···N:

distance (Å),energy (kJ/mol)
3.26,-1.0
3.46,-4.6
3.66,-5.4
3.86,-5.0
4.06,-4.3
4.36,-3.1
4.66,-2.2
5.16,-1.3
5.66,-0.8
6.66,-0.3
7.66,-0.1
9.66,0.0

CC and [H][H], C···H:

distance (Å),energy (kJ/mol)
2.66,-0.4
2.86,-1.5
3.06,-1.7
3.26,-1.6
3.46,-1.3
3.76,-0.9
4.06,-0.6
4.56,-0.3
5.06,-0.2
6.06,-0.1
7.06,0.0
9.06,0.0

PCCl and CC#N, Cl···C:

distance (Å),energy (kJ/mol)
3.06,-10.4
3.26,-17.9
3.46,-19.6
3.66,-18.6
3.86,-16.6
4.16,-13.1
4.46,-10.1
4.96,-6.5
5.46,-4.2
6.46,-2.0
7.46,-1.1
9.46,-0.4

CC(=O)O and c1ccc2[nH]ccc2c1, O···H:

distance (Å),energy (kJ/mol)
1.66,-14.8
1.86,-31.1
2.06,-34.8
2.26,-32.9
2.46,-28.7
2.76,-22.0
3.06,-16.2
3.56,-9.6
4.06,-5.8
5.06,-2.5
6.06,-1.2
8.06,-0.4

C=CC(=C)C and c1ccsc1, C···S:

distance (Å),energy (kJ/mol)
3.18,-6.9
3.38,-12.7
3.58,-14.1
3.78,-13.3
3.98,-11.8
4.28,-9.1
4.58,-6.8
5.08,-4.1
5.58,-2.4
6.58,-0.9
7.58,-0.4
9.58,-0.1